Bonds broken and formed (calculated, gas phase, 298.15 K, bond dissociation enthalpies in kcal/mol, ±0.6 kcal/mol):

CSCC(=S)OCc1ccc(F)cc1 + N → Nc1ccc(F)cc1 + COC(=S)CSC: ΔH 6.6 kcal/mol
  broken: C-C in CSCC(=S)OCc1ccc(F)cc1 102.6, N-H in N 107.2
  formed: C-N in Nc1ccc(F)cc1 103.8, C-H in COC(=S)CSC 99.4